**Computed enthalpies of homolysis (isolated molecules, 298.15 K, ±0.4 kcal/mol)**

CSC(C)=S:

bond: radicals formed; enthalpy of homolysis (kcal/mol)
C-S: methyl radical, [CH3] + CC([S])=S; 68.2
C-S: C[S] + C[C]=S; 76.1
C-C: CS[C]=S + methyl radical, [CH3]; 81.6
C-H: [CH2]SC(C)=S + hydrogen atom, [H]; 95.1
C-H: [CH2]C(=S)SC + hydrogen atom, [H]; 89.6

FC=CP:

C-F: fluorine atom, [F] + [CH]=CP; 122.7
C-P: [CH]=CF + [PH2]; 85.6
C-H: F[C]=CP + hydrogen atom, [H]; 111.4
C-H: FC=[C]P + hydrogen atom, [H]; 109.2
P-H: FC=C[PH] + hydrogen atom, [H]; 75.9

CC(=O)OCC(C)C#N:

C-C: methyl radical, [CH3] + CC(C#N)CO[C]=O; 95.9
C-O: acetyl radical, C[C]=O + CC(C#N)C[O]; 99.8
C-O: CC([O])=O + [CH2]C(C)C#N; 89.8
C-C: [CH2]OC(C)=O + C[CH]C#N; 80.6
C-C: CC(=O)OC[CH]C#N + methyl radical, [CH3]; 83.9
C-C: C[CH]COC(C)=O + [C]#N; 119.1
C-H: [CH2]C(=O)OCC(C)C#N + hydrogen atom, [H]; 98.6
C-H: CC(=O)O[CH]C(C)C#N + hydrogen atom, [H]; 99.4
C-H: C[C](C#N)COC(C)=O + hydrogen atom, [H]; 91.9
C-H: [CH2]C(C#N)COC(C)=O + hydrogen atom, [H]; 103.1

CN(C)COB(O)O:

C-N: methyl radical, [CH3] + C[N]COB(O)O; 81.1
C-N: C[N]C + [CH2]OB(O)O; 82.7
C-O: [CH2]N(C)C + [O]B(O)O; 93.3
B-O: CN(C)C[O] + O[B]O; 136.1
B-O: CN(C)CO[B]O + hydroxyl radical, [OH]; 147.9
C-H: [CH2]N(C)COB(O)O + hydrogen atom, [H]; 93.2
C-H: CN(C)[CH]OB(O)O + hydrogen atom, [H]; 95.1
O-H: CN(C)COB([O])O + hydrogen atom, [H]; 119.5